# Geometry (calculated, isolated molecules, Å, at the energy minimum)

26
C9H12N2O3
O -4.023 -0.141 -0.177
H 4.952 0.323 0.607
N -1.608 1.495 0.667
C 2.381 -0.152 -1.345
C -1.211 0.394 -0.187
O -1.627 0.543 -1.539
C 2.401 0.316 1.008
O -3.788 -1.942 1.120
H -4.751 -1.893 1.051
H -1.465 -1.745 -0.220
H -2.591 0.556 -1.518
C 1.021 0.449 0.989
C 0.999 -0.020 -1.359
H 0.493 0.696 1.900
C -3.301 -0.923 0.398
C 3.101 0.017 -0.162
C 0.301 0.287 -0.194
H 4.938 -0.004 -1.020
N 4.486 -0.170 -0.136
H 0.455 -0.143 -2.284
H -1.166 2.342 0.333
H 2.908 -0.387 -2.261
H 2.943 0.445 1.937
C -1.799 -0.903 0.386
H -1.440 -1.068 1.400
H -2.610 1.629 0.605

Structure: Nc1ccc([C@@](N)(O)CC(=O)O)cc1